Calculated reaction thermochemistry (isolated molecules, 298.15 K, ±2 kJ/mol)

{"reaction": "NCC1CC(F)OC1=O + C -> CC1CC(F)OC1=O + CN", "type": "exchange of groups with methane", "heat_of_reaction_kj_per_mol": 26}
{"reaction": "NCC1CC(F)OC1=O + ClCl -> NCC1(Cl)CC(F)OC1=O + Cl", "type": "chlorination of a saturated carbon", "heat_of_reaction_kj_per_mol": -109}
{"reaction": "NCC1CC(F)OC1=O + ClCl -> NCC1CC(F)(Cl)OC1=O + Cl", "type": "chlorination of a saturated carbon", "heat_of_reaction_kj_per_mol": -119}
{"reaction": "NCC1CC(N)C(=O)O1 + C -> CC1CC(N)C(=O)O1 + CN", "type": "exchange of groups with methane", "heat_of_reaction_kj_per_mol": 22}
{"reaction": "NCC1CC(N)C(=O)O1 + ClCl -> NCC1CC(N)(Cl)C(=O)O1 + Cl", "type": "chlorination of a saturated carbon", "heat_of_reaction_kj_per_mol": -138}
{"reaction": "NCC1CC(N)C(=O)O1 + ClCl -> NCC1OC(=O)C(N)C1Cl + Cl", "type": "chlorination of a saturated carbon", "heat_of_reaction_kj_per_mol": -118}
{"reaction": "NCC1CC(O)C(=O)O1 + C -> CC1CC(O)C(=O)O1 + CN", "type": "exchange of groups with methane", "heat_of_reaction_kj_per_mol": 21}
{"reaction": "NCC1CC(O)C(=O)O1 + ClCl -> NCC1OC(=O)C(O)C1Cl + Cl", "type": "chlorination of a saturated carbon", "heat_of_reaction_kj_per_mol": -120}
{"reaction": "NCC1CC(O)C(=O)O1 -> NCC1CC(=O)C(=O)O1 + [H][H]", "type": "loss of hydrogen from the alcohol", "heat_of_reaction_kj_per_mol": 90}
{"reaction": "NCC1CC(O)C(=O)O1 + ClCl -> NC(Cl)C1CC(O)C(=O)O1 + Cl", "type": "chlorination of a saturated carbon", "heat_of_reaction_kj_per_mol": -142}
{"reaction": "NCC1CC(O)C(=O)O1 -> NCC1C=CC(=O)O1 + O", "type": "loss of water", "heat_of_reaction_kj_per_mol": 28}
{"reaction": "O=C1CCC(C(=O)O)O1 + CO -> COC(=O)C1CCC(=O)O1 + O", "type": "esterification with methanol", "heat_of_reaction_kj_per_mol": -23}
{"reaction": "O=C1CCC(C(=O)O)O1 + ClCl -> O=C1CCC(Cl)(C(=O)O)O1 + Cl", "type": "chlorination of a saturated carbon", "heat_of_reaction_kj_per_mol": -118}
{"reaction": "O=C1CCC(C(=O)O)O1 + C -> CC1CCC(=O)O1 + O=CO", "type": "exchange of groups with methane", "heat_of_reaction_kj_per_mol": 15}
{"reaction": "O=C1CCC(C(=O)O)O1 + CN -> CNC(=O)C1CCC(=O)O1 + O", "type": "condensation of the acid with methylamine", "heat_of_reaction_kj_per_mol": -48}
{"reaction": "O=C1CCC(C(=O)O)O1 -> O=C1CCCO1 + O=C=O", "type": "loss of carbon dioxide", "heat_of_reaction_kj_per_mol": -33}
{"reaction": "O=C1CCC(C(=O)O)O1 + ClCl -> O=C1OC(C(=O)O)CC1Cl + Cl", "type": "chlorination of a saturated carbon", "heat_of_reaction_kj_per_mol": -103}
{"reaction": "O=C1CCC(C2CC2)O1 + [H][H] -> CC(C)C1CCC(=O)O1", "type": "opening of the three-membered ring with hydrogen", "heat_of_reaction_kj_per_mol": -160}
{"reaction": "O=C1CCC(C2CC2)O1 + [H][H] -> CCCC1CCC(=O)O1", "type": "opening of the three-membered ring with hydrogen", "heat_of_reaction_kj_per_mol": -152}
{"reaction": "O=C1CCC(C2CC2)O1 + ClCl -> O=C1CCC(Cl)(C2CC2)O1 + Cl", "type": "chlorination of a saturated carbon", "heat_of_reaction_kj_per_mol": -139}
{"reaction": "O=C1CCC(C2CC2)O1 + ClCl -> O=C1OC(C2CC2)CC1Cl + Cl", "type": "chlorination of a saturated carbon", "heat_of_reaction_kj_per_mol": -109}
{"reaction": "O=C1CCC(Cl)O1 + O -> O=C1CCC(O)O1 + Cl", "type": "exchange of chlorine for hydroxyl", "heat_of_reaction_kj_per_mol": -8}
{"reaction": "O=C1CCC(Cl)O1 + ClCl -> O=C1CC(Cl)C(Cl)O1 + Cl", "type": "chlorination of a saturated carbon", "heat_of_reaction_kj_per_mol": -115}
{"reaction": "O=C1CCC(Cl)O1 -> O=C1CC=CO1 + Cl", "type": "loss of hydrogen chloride", "heat_of_reaction_kj_per_mol": 65}
{"reaction": "O=C1CCC(Cl)O1 + ClCl -> O=C1OC(Cl)CC1Cl + Cl", "type": "chlorination of a saturated carbon", "heat_of_reaction_kj_per_mol": -101}
{"reaction": "O=C1CCC(F)O1 + ClCl -> O=C1OC(F)CC1Cl + Cl", "type": "chlorination of a saturated carbon", "heat_of_reaction_kj_per_mol": -101}
{"reaction": "O=C1CCC(F)O1 + ClCl -> O=C1CCC(F)(Cl)O1 + Cl", "type": "chlorination of a saturated carbon", "heat_of_reaction_kj_per_mol": -119}
{"reaction": "O=C1CCC(O)O1 -> O=C1CC=CO1 + O", "type": "loss of water", "heat_of_reaction_kj_per_mol": 73}
{"reaction": "O=C1CCC(O)O1 + ClCl -> O=C1CCC(O)(Cl)O1 + Cl", "type": "chlorination of a saturated carbon", "heat_of_reaction_kj_per_mol": -133}
{"reaction": "O=C1CCC(O)O1 + ClCl -> O=C1CC(Cl)C(O)O1 + Cl", "type": "chlorination of a saturated carbon", "heat_of_reaction_kj_per_mol": -116}
{"reaction": "O=C1CCC(O)O1 -> O=C1CCC(=O)O1 + [H][H]", "type": "loss of hydrogen from the alcohol", "heat_of_reaction_kj_per_mol": 40}
{"reaction": "O=C1CCC(S)O1 + ClCl -> O=C1CCC(S)(Cl)O1 + Cl", "type": "chlorination of a saturated carbon", "heat_of_reaction_kj_per_mol": -119}
{"reaction": "O=C1CCC(S)O1 + ClCl -> O=C1CC(Cl)C(S)O1 + Cl", "type": "chlorination of a saturated carbon", "heat_of_reaction_kj_per_mol": -116}
{"reaction": "O=C1OC(Br)CC1S + N -> NC1CC(S)C(=O)O1 + Br", "type": "exchange of bromine for amino", "heat_of_reaction_kj_per_mol": -15}
{"reaction": "O=C1OC(Br)CC1S + ClCl -> O=C1OC(Br)CC1(S)Cl + Cl", "type": "chlorination of a saturated carbon", "heat_of_reaction_kj_per_mol": -102}
{"reaction": "O=C1OC(Br)CC1S -> O=C1OC=CC1S + Br", "type": "loss of hydrogen bromide", "heat_of_reaction_kj_per_mol": 70}
{"reaction": "O=C1OC(Br)CC1S + Cl -> O=C1OC(Cl)CC1S + Br", "type": "exchange of bromine for chlorine", "heat_of_reaction_kj_per_mol": 5}
{"reaction": "O=C1OC(Br)CC1S + ClCl -> O=C1OC(Br)C(Cl)C1S + Cl", "type": "chlorination of a saturated carbon", "heat_of_reaction_kj_per_mol": -110}
{"reaction": "O=C1OC(CO)CC1F + ClCl -> O=C1OC(Cl)(CO)CC1F + Cl", "type": "chlorination of a saturated carbon", "heat_of_reaction_kj_per_mol": -133}
{"reaction": "O=C1OC(CO)CC1F + C -> CC1CC(F)C(=O)O1 + CO", "type": "exchange of groups with methane", "heat_of_reaction_kj_per_mol": 26}
{"reaction": "O=C1OC(CO)CC1F -> O=CC1CC(F)C(=O)O1 + [H][H]", "type": "loss of hydrogen from the alcohol", "heat_of_reaction_kj_per_mol": 94}
{"reaction": "O=C1OC(CO)CC1F + ClCl -> O=C1OC(C(O)Cl)CC1F + Cl", "type": "chlorination of a saturated carbon", "heat_of_reaction_kj_per_mol": -135}
{"reaction": "O=C1OC(CO)CC1F -> C=C1CC(F)C(=O)O1 + O", "type": "loss of water", "heat_of_reaction_kj_per_mol": 36}
{"reaction": "O=C1OC(CO)CC1O + C -> CC1CC(O)C(=O)O1 + CO", "type": "exchange of groups with methane", "heat_of_reaction_kj_per_mol": 24}
{"reaction": "O=C1OC(CO)CC1O + ClCl -> O=C1OC(C(O)Cl)CC1O + Cl", "type": "chlorination of a saturated carbon", "heat_of_reaction_kj_per_mol": -131}
{"reaction": "O=C1OC(CO)CC1O -> C=C1CC(O)C(=O)O1 + O", "type": "loss of water", "heat_of_reaction_kj_per_mol": 34}
{"reaction": "O=C1OC(CO)CC1O + ClCl -> O=C1OC(CO)CC1(O)Cl + Cl", "type": "chlorination of a saturated carbon", "heat_of_reaction_kj_per_mol": -136}
{"reaction": "O=C1OC(CO)CC1O -> O=C1C=CC(CO)O1 + O", "type": "loss of water", "heat_of_reaction_kj_per_mol": 29}
{"reaction": "O=C1OC(CO)CC1O -> O=CC1CC(O)C(=O)O1 + [H][H]", "type": "loss of hydrogen from the alcohol", "heat_of_reaction_kj_per_mol": 93}
{"reaction": "O=C1OC(CO)CC1O -> O=C1CC(CO)OC1=O + [H][H]", "type": "loss of hydrogen from the alcohol", "heat_of_reaction_kj_per_mol": 95}